Distorted molecules: computed positions (Å) and forces (kcal/mol/Å, ±0.2); atoms in the order of the SMILES, hydrogens last

C=C/C=C(\C=O)C(=O)COC

Energy above the relaxed shape: 9.0 kcal/mol

atom x y z Fx Fy Fz
C1 -2.613 0.713 -2.064 30.2 20.4 4.7
C2 -1.292 0.956 -1.881 -11.7 1.1 -15.8
C3 -0.491 0.140 -1.025 -48.8 -64.2 49.4
C4 0.808 0.156 -0.689 1.5 33.0 -13.2
C5 1.720 1.196 -1.256 18.7 -36.7 9.7
O6 1.437 1.998 -2.094 -16.7 26.6 -19.7
C7 1.435 -0.824 0.215 -58.2 12.5 -13.1
O8 2.608 -0.956 0.187 73.7 -13.1 5.9
C9 0.585 -1.701 1.088 -16.7 -9.4 22.6
O10 -0.481 -1.026 1.763 4.1 -24.3 -23.6
C11 -0.003 -0.118 2.693 -11.9 29.4 2.9
H12 -3.104 -0.031 -1.499 -10.7 -18.7 9.0
H13 -3.202 1.356 -2.686 -3.8 1.8 -6.2
H14 -0.792 1.734 -2.420 0.6 7.2 -4.2
H15 -1.111 -0.689 -0.462 25.8 37.2 -28.6
H16 2.758 1.093 -0.945 6.6 2.4 9.9
H17 0.140 -2.501 0.477 1.5 7.0 4.6
H18 1.248 -2.158 1.834 -0.4 -0.1 -5.3
H19 0.526 0.716 2.219 2.4 -0.8 -0.2
H20 0.628 -0.558 3.434 13.5 -11.8 10.9
H21 -0.874 0.297 3.196 0.3 0.4 0.1

C/C(=C/Br)c1ccccc1

Energy above the relaxed shape: 6.8 kcal/mol

atom x y z Fx Fy Fz
C1 -2.043 1.439 0.040 0.7 -2.0 0.6
C2 -0.824 1.011 -0.731 -9.8 3.1 6.8
C3 -0.604 1.533 -1.939 -64.8 16.9 44.7
Br4 0.774 1.192 -2.935 80.3 -19.1 -59.0
C5 0.057 0.014 -0.080 -0.3 0.1 -0.9
C6 0.602 0.275 1.179 -0.1 0.7 0.2
C7 1.408 -0.664 1.810 0.3 -0.6 -0.2
C8 1.667 -1.885 1.197 -0.2 -0.2 -0.2
C9 1.119 -2.159 -0.052 0.3 0.5 0.7
C10 0.322 -1.214 -0.687 -0.1 -0.3 0.4
H11 -2.684 0.578 0.237 -0.2 0.4 0.5
H12 -1.758 1.855 1.005 -0.5 0.3 0.7
H13 -2.616 2.187 -0.504 0.2 0.1 -0.3
H14 -1.274 2.246 -2.394 -5.9 0.7 6.0
H15 0.406 1.224 1.660 0.0 -0.2 0.0
H16 1.832 -0.443 2.779 0.1 0.0 0.2
H17 2.287 -2.620 1.690 0.1 0.2 0.0
H18 1.312 -3.108 -0.531 0.0 -0.4 -0.2
H19 -0.102 -1.428 -1.658 0.0 -0.1 0.0

O/N=C(/F)C[SiH3]

Energy above the relaxed shape: 57.7 kcal/mol

atom x y z Fx Fy Fz
O1 -0.986 -0.785 1.692 -38.6 28.1 23.3
N2 -1.773 0.122 0.832 -28.6 -26.6 102.8
C3 -1.173 0.074 -0.199 -54.6 88.0 -171.3
F4 -1.770 0.772 -1.282 -19.1 5.9 27.9
C5 -0.031 -0.375 -0.751 133.4 -114.8 104.9
Si6 1.547 0.657 -0.465 -2.8 -120.9 95.3
H7 -1.576 -0.606 2.435 14.5 -16.6 13.4
H8 0.077 -1.317 0.099 19.5 45.5 -48.8
H9 0.011 -0.944 -1.611 -16.7 -9.7 -50.0
H10 1.408 1.737 -1.102 -12.6 128.4 -71.4
H11 2.696 -0.081 -0.934 9.1 -8.3 -6.6
H12 1.714 0.856 1.037 -3.5 1.1 -19.5

CC#C/C=C\OCNC(C)=O

Energy above the relaxed shape: 39.4 kcal/mol

atom x y z Fx Fy Fz
C1 -4.499 -0.602 -1.650 67.0 -36.9 30.8
C2 -3.453 0.028 -0.770 -170.9 -94.2 -142.4
C3 -2.599 0.418 -0.137 215.1 112.3 158.4
C4 -1.500 1.090 0.745 -132.3 -62.8 -52.8
C5 -0.282 1.227 0.386 58.3 0.6 -30.3
O6 0.198 0.826 -0.805 10.6 -4.1 -18.7
C7 1.639 0.829 -0.998 -50.5 -57.2 66.6
N8 2.260 -0.274 -0.266 -13.7 -29.8 -45.3
C9 2.745 -0.150 0.994 -57.4 94.0 -14.1
C10 3.046 -1.336 1.676 101.6 -34.8 47.5
O11 2.763 0.961 1.523 12.7 -8.5 -2.8
H12 -4.990 -1.360 -1.058 -4.4 -7.3 2.2
H13 -4.051 -1.120 -2.532 -8.7 17.5 14.2
H14 -5.199 0.104 -1.872 -42.3 41.4 -25.9
H15 -1.862 1.343 1.684 -4.9 16.9 34.1
H16 0.400 1.697 1.011 29.7 16.6 26.2
H17 1.679 0.696 -2.008 16.3 -8.4 -59.1
H18 2.038 1.705 -0.645 24.7 48.5 15.8
H19 2.030 -1.241 -0.587 8.5 34.3 7.6
H20 3.822 -1.056 2.457 -29.9 -9.2 -11.5
H21 3.630 -1.956 1.029 3.2 -18.8 -13.2
H22 2.282 -1.914 2.092 -32.6 -10.0 12.8